# Geometry (computed, isolated molecules, Å, at the energy minimum)

12
C2H2F3NO3S
O 1.196 0.726 1.314
F -1.255 -0.856 1.575
C 0.743 1.273 0.184
O 0.973 2.386 -0.194
O 0.127 -0.970 -0.183
F -2.057 -1.434 -0.321
N -0.102 0.390 -0.509
H 0.786 0.615 -2.628
F -0.688 -2.744 0.705
H 1.716 1.416 1.742
C -0.977 -1.486 0.446
S -0.461 0.684 -2.129

Structure: O=C(O)N(S)OC(F)(F)F

27
C11H10N4OS
C -2.884 -0.230 3.184
N -0.765 -0.509 -1.914
H 0.109 1.068 2.520
C -0.331 -1.011 -3.220
C 0.349 -0.150 -1.194
C 0.993 -0.267 -3.457
H -1.076 -0.804 -3.982
C -0.722 -0.097 1.036
C 1.455 0.009 -2.049
S -3.659 0.096 4.647
H 1.700 -0.849 -4.043
H -3.282 -0.828 2.387
N -1.444 1.114 4.378
C 2.676 0.397 -1.552
C -1.676 0.419 3.225
H 0.810 0.675 -3.978
H -0.156 -2.091 -3.182
C 0.464 0.092 0.178
O -1.712 -0.719 0.668
H 1.877 0.621 1.727
C 2.816 0.626 -0.174
H 3.526 0.517 -2.211
N -0.665 0.473 2.279
N -2.409 1.037 5.229
C 1.728 0.476 0.665
H 3.775 0.907 0.235
H -1.497 -0.974 -1.401

Structure: O=C(Nc1csnn1)c1cccc2c1NCC2

22
C10H12
C 0.281 2.150 0.727
H -1.179 -3.814 -1.390
H 0.831 -2.769 0.678
C 0.241 -0.194 -0.012
H -0.891 -3.064 0.994
C -0.168 -2.763 0.240
C -0.390 0.961 0.250
H -0.320 -1.868 -2.731
H -1.491 -1.261 -0.619
C 0.815 5.494 1.840
C 0.142 -2.116 -1.778
H 1.352 2.097 0.880
H 0.524 -4.295 -1.282
C 0.288 4.480 1.447
H 1.286 6.381 2.183
H 1.219 -1.959 -1.849
C -0.363 3.305 0.983
H -1.464 1.025 0.099
C -0.177 -3.478 -1.128
H -1.434 3.365 0.831
C -0.418 -1.426 -0.506
H 1.317 -0.249 0.142

Structure: C#C/C=C/C=C/C1CCC1

22
C10H12
H 2.615 -0.066 1.585
H -2.855 -2.865 0.216
C -0.127 0.821 0.096
C 3.295 0.543 -0.501
C 2.384 0.585 0.745
C 1.191 0.191 -0.165
H 4.077 1.293 -0.587
C -1.319 0.213 0.233
H -0.106 1.904 0.181
H -5.892 0.047 0.989
C 2.027 0.715 -1.364
H 1.121 -0.894 -0.221
H -2.193 0.825 0.422
H 2.261 1.606 1.106
H 1.956 0.172 -2.303
C -4.990 -0.476 0.787
C -3.961 -1.068 0.559
H -0.712 -1.865 -0.047
H 3.732 -0.445 -0.636
H 1.813 1.769 -1.541
C -1.553 -1.213 0.148
C -2.764 -1.790 0.296

Structure: C#C/C=C\C=C/C1CCC1

22
C8H12ClN
H 0.925 -2.051 2.399
C 0.345 0.185 0.037
C 0.038 -2.015 0.408
H 1.988 2.374 0.194
C 0.232 1.475 -0.715
H 0.136 -3.803 -0.775
C 0.850 -0.105 1.283
Cl -2.128 -3.534 -0.265
C -0.362 -3.401 0.102
C 0.648 -1.493 1.521
N -0.131 -0.991 -0.489
C 0.936 2.601 0.030
H 0.869 3.527 -0.539
H 0.467 2.768 1.000
H -1.754 1.974 -0.023
H 0.725 1.349 -1.684
H -1.753 1.058 -1.528
C -1.232 1.836 -0.970
H -0.169 -4.042 0.955
H -0.638 -1.073 -1.351
H 1.311 0.600 1.952
H -1.304 2.762 -1.542

Structure: CC(C)c1ccc(CCl)[nH]1

45
C14H23F3N2O2S
S 1.588 -3.097 -0.022
C 3.563 -0.669 0.395
H -0.329 -0.066 2.043
H -1.049 3.031 0.264
H 4.251 0.071 -0.019
O -3.719 1.223 -0.278
H 3.567 -0.539 1.482
O -1.985 0.691 -1.597
C 2.140 -0.360 -0.127
C -2.431 0.943 -0.500
F -2.680 -0.476 2.928
H -0.194 2.378 1.640
H 1.062 2.826 -0.556
H 2.537 -1.335 -2.028
C 1.819 1.059 0.387
C -4.571 1.167 -1.468
C 0.665 1.853 -0.264
C -1.615 1.042 0.773
N 4.109 -1.986 0.114
H -5.571 1.166 -1.049
C -1.028 -0.303 1.238
H 2.734 1.641 0.245
H 3.740 -4.020 0.372
H 1.310 -1.374 1.567
C -2.096 -1.135 1.917
C 2.157 -0.386 -1.654
H 1.168 -0.251 -2.087
H 0.327 1.388 -1.187
F -3.069 -1.499 1.071
H -2.303 1.380 1.546
C -0.311 -1.160 0.172
H -0.810 -2.128 0.117
H -4.597 3.137 -1.942
F -1.579 -2.256 2.434
H 2.796 0.417 -2.026
C 3.296 -3.058 0.620
H -3.487 2.245 -2.782
C 1.171 -1.397 0.479
H -4.363 0.228 -1.970
N -4.408 2.244 -2.371
H -0.431 -0.711 -0.808
C -0.544 2.135 0.633
H 3.240 -2.970 1.706
H 4.256 -2.103 -0.880
H 1.675 1.014 1.471

Structure: C[C@@]12CCC[C@@H](C(=O)OCN)[C@@H](C(F)(F)F)C[C@H]1SCNC2